Calculated conformers (gas phase, atoms numbered as in the SMILES, hydrogens last, ±0.4 kJ/mol)

C#CC/C=C/S[C@@H](C=C)c1ccc(F)cc1

conformer	shape	relative energy (kJ/mol)
1	C2-C3-C4-C5 1°; C4-C5-S6-C7 -179°; C5-S6-C7-C8 63°; S6-C7-C8-C9 -113°; S6-C7-C10-C11 119°	0.0
2	C2-C3-C4-C5 126°; C4-C5-S6-C7 139°; C5-S6-C7-C8 62°; S6-C7-C8-C9 -113°; S6-C7-C10-C11 -62°	0.5
3	C2-C3-C4-C5 4°; C4-C5-S6-C7 139°; C5-S6-C7-C8 -74°; S6-C7-C8-C9 -121°; S6-C7-C10-C11 60°	0.6
4	C2-C3-C4-C5 -120°; C4-C5-S6-C7 139°; C5-S6-C7-C8 61°; S6-C7-C8-C9 -112°; S6-C7-C10-C11 117°	1.4
5	C2-C3-C4-C5 1°; C4-C5-S6-C7 178°; C5-S6-C7-C8 -173°; S6-C7-C8-C9 -109°; S6-C7-C10-C11 127°	1.5

C#CC/C=C/S[C@@H](C=C)c1ccc(N)cc1

conformer	shape	relative energy (kJ/mol)
1	C2-C3-C4-C5 4°; C4-C5-S6-C7 143°; C5-S6-C7-C8 61°; S6-C7-C8-C9 -112°; S6-C7-C10-C11 120°	0.0
2	C2-C3-C4-C5 -4°; C4-C5-S6-C7 -143°; C5-S6-C7-C8 -168°; S6-C7-C8-C9 -110°; S6-C7-C10-C11 121°	0.9
3	C2-C3-C4-C5 124°; C4-C5-S6-C7 138°; C5-S6-C7-C8 61°; S6-C7-C8-C9 -112°; S6-C7-C10-C11 -64°	2.8
4	C2-C3-C4-C5 3°; C4-C5-S6-C7 143°; C5-S6-C7-C8 -76°; S6-C7-C8-C9 -120°; S6-C7-C10-C11 58°	3.3
5	C2-C3-C4-C5 -3°; C4-C5-S6-C7 -158°; C5-S6-C7-C8 67°; S6-C7-C8-C9 6°; S6-C7-C10-C11 89°	4.0

C#CC/C=C\S[C@@H](C=C)c1ccc(N)cc1

conformer	shape	relative energy (kJ/mol)
1	C2-C3-C4-C5 -144°; C4-C5-S6-C7 149°; C5-S6-C7-C8 62°; S6-C7-C8-C9 -112°; S6-C7-C10-C11 116°	0.0
2	C2-C3-C4-C5 145°; C4-C5-S6-C7 -155°; C5-S6-C7-C8 172°; S6-C7-C8-C9 126°; S6-C7-C10-C11 -50°	1.2
3	C2-C3-C4-C5 -132°; C4-C5-S6-C7 110°; C5-S6-C7-C8 166°; S6-C7-C8-C9 129°; S6-C7-C10-C11 119°	2.0
4	C2-C3-C4-C5 136°; C4-C5-S6-C7 93°; C5-S6-C7-C8 162°; S6-C7-C8-C9 133°; S6-C7-C10-C11 -64°	2.9
5	C2-C3-C4-C5 -132°; C4-C5-S6-C7 -179°; C5-S6-C7-C8 175°; S6-C7-C8-C9 126°; S6-C7-C10-C11 -48°	3.8

C=C[C@@H](Br)S/C=C\B(O)O

conformer	shape	relative energy (kJ/mol)
1	C1-C2-C3-Br4 115°; C2-C3-S5-C6 -60°; C3-S5-C6-C7 132°; C6-C7-B8-O9 -7°; C7-B8-O9-H17 1°	0.0
2	C1-C2-C3-Br4 114°; C2-C3-S5-C6 173°; C3-S5-C6-C7 -176°; C6-C7-B8-O9 -1°; C7-B8-O9-H17 180°	16.4
3	C1-C2-C3-Br4 113°; C2-C3-S5-C6 -62°; C3-S5-C6-C7 171°; C6-C7-B8-O9 -177°; C7-B8-O9-H17 -179°	18.7

C=C[C@@H](Br)S/C=C/C

conformer	shape	relative energy (kJ/mol)
1	C1-C2-C3-Br4 113°; C2-C3-S5-C6 -60°; C3-S5-C6-C7 132°	0.0
2	C1-C2-C3-Br4 119°; C2-C3-S5-C6 -54°; C3-S5-C6-C7 -118°	3.3
3	C1-C2-C3-Br4 -9°; C2-C3-S5-C6 165°; C3-S5-C6-C7 133°	3.4
4	C1-C2-C3-Br4 114°; C2-C3-S5-C6 175°; C3-S5-C6-C7 179°	3.6
5	C1-C2-C3-Br4 -134°; C2-C3-S5-C6 -63°; C3-S5-C6-C7 -177°	4.8

C=C[C@@H](Br)S/C=C\C(C)(C)C

conformer	shape	relative energy (kJ/mol)
1	C1-C2-C3-Br4 114°; C2-C3-S5-C6 -60°; C3-S5-C6-C7 148°; C6-C7-C8-C9 56°	0.0
2	C1-C2-C3-Br4 115°; C2-C3-S5-C6 174°; C3-S5-C6-C7 178°; C6-C7-C8-C9 177°	0.5
3	C1-C2-C3-Br4 -6°; C2-C3-S5-C6 -60°; C3-S5-C6-C7 -180°; C6-C7-C8-C9 -61°	1.5
4	C1-C2-C3-Br4 113°; C2-C3-S5-C6 -61°; C3-S5-C6-C7 159°; C6-C7-C8-C9 0°	2.9